# Conformers, calculated (gas phase, atoms numbered as in the SMILES, hydrogens last, machine-learned potential, ±0.4 kJ/mol)

## C=CC[C@@](N)(O)CB(O)O

conformer: shape | relative energy (kJ/mol)
1: C1-C2-C3-C4 103°; C2-C3-C4-N5 180°; C3-C4-N5-H16 172°; C3-C4-O6-H18 54°; C3-C4-C7-B8 61°; hydrogen bond O10-H···N5 1.94 Å | 0.0
2: C1-C2-C3-C4 -107°; C2-C3-C4-N5 -52°; C3-C4-N5-H16 175°; C3-C4-O6-H18 69°; C3-C4-C7-B8 66°; hydrogen bond O9-H···N5 1.92 Å | 9.0
3: C1-C2-C3-C4 116°; C2-C3-C4-N5 65°; C3-C4-N5-H16 -87°; C3-C4-O6-H18 -156°; C3-C4-C7-B8 -64°; hydrogen bond O9-H···O6 1.91 Å | 9.8
4: C1-C2-C3-C4 -133°; C2-C3-C4-N5 -179°; C3-C4-N5-H16 -53°; C3-C4-O6-H18 -77°; C3-C4-C7-B8 57° | 22.2
5: C1-C2-C3-C4 -119°; C2-C3-C4-N5 65°; C3-C4-N5-H16 60°; C3-C4-O6-H18 71°; C3-C4-C7-B8 -57°; hydrogen bond O6-H···O9 2.05 Å | 38.1

## C=CC[C@@](N)(O)CN(C)C

1: C1-C2-C3-C4 115°; C2-C3-C4-N5 -63°; C3-C4-N5-H16 171°; C3-C4-O6-H18 167°; C3-C4-C7-N8 -174°; hydrogen bond O6-H···N8 2.26 Å | 0.0
2: C1-C2-C3-C4 117°; C2-C3-C4-N5 -61°; C3-C4-N5-H16 50°; C3-C4-O6-H18 80°; C3-C4-C7-N8 -72°; hydrogen bond O6-H···N8 2.15 Å | 1.0
3: C1-C2-C3-C4 -123°; C2-C3-C4-N5 -178°; C3-C4-N5-H16 176°; C3-C4-O6-H18 169°; C3-C4-C7-N8 -175°; hydrogen bond O6-H···N8 2.28 Å | 1.6
4: C1-C2-C3-C4 118°; C2-C3-C4-N5 -59°; C3-C4-N5-H16 -57°; C3-C4-O6-H18 156°; C3-C4-C7-N8 -159°; hydrogen bond O6-H···N8 2.08 Å | 4.1
5: C1-C2-C3-C4 -122°; C2-C3-C4-N5 -175°; C3-C4-N5-H16 -53°; C3-C4-O6-H18 155°; C3-C4-C7-N8 -160°; hydrogen bond O6-H···N8 2.06 Å | 4.5

## C=CC[C@@](N)(O)CP(C)C

1: C1-C2-C3-C4 -100°; C2-C3-C4-N5 -60°; C3-C4-N5-H16 64°; C3-C4-O6-H18 -50°; C3-C4-C7-P8 -176° | 0.0
2: C1-C2-C3-C4 -121°; C2-C3-C4-N5 -177°; C3-C4-N5-H16 57°; C3-C4-O6-H18 176°; C3-C4-C7-P8 -174° | 3.8
3: C1-C2-C3-C4 124°; C2-C3-C4-N5 61°; C3-C4-N5-H16 176°; C3-C4-O6-H18 173°; C3-C4-C7-P8 -178° | 4.1
4: C1-C2-C3-C4 109°; C2-C3-C4-N5 63°; C3-C4-N5-H16 -57°; C3-C4-O6-H18 -70°; C3-C4-C7-P8 -60° | 7.3
5: C1-C2-C3-C4 112°; C2-C3-C4-N5 -56°; C3-C4-N5-H16 50°; C3-C4-O6-H18 -167°; C3-C4-C7-P8 72° | 8.0

## C=CC[C@@](N)(O)CS(C)(=O)=O

1: C1-C2-C3-C4 122°; C2-C3-C4-N5 64°; C3-C4-N5-H17 63°; C3-C4-O6-H19 -166°; C3-C4-C7-S8 -161°; hydrogen bond N5-H···O11 2.28 Å; hydrogen bond O6-H···O11 2.21 Å | 0.0
2: C1-C2-C3-C4 122°; C2-C3-C4-N5 61°; C3-C4-N5-H17 -170°; C3-C4-O6-H19 166°; C3-C4-C7-S8 -177°; hydrogen bond N5-H···O11 2.27 Å; hydrogen bond O6-H···O10 1.99 Å | 1.2
3: C1-C2-C3-C4 113°; C2-C3-C4-N5 -64°; C3-C4-N5-H17 63°; C3-C4-O6-H19 168°; C3-C4-C7-S8 -180°; hydrogen bond O6-H···O10 1.98 Å | 2.7
4: C1-C2-C3-C4 117°; C2-C3-C4-N5 -60°; C3-C4-N5-H17 47°; C3-C4-O6-H19 72°; C3-C4-C7-S8 -58°; hydrogen bond O6-H···O11 1.96 Å | 2.7
5: C1-C2-C3-C4 112°; C2-C3-C4-N5 57°; C3-C4-N5-H17 68°; C3-C4-O6-H19 165°; C3-C4-C7-S8 -173°; hydrogen bond O6-H···O11 1.89 Å | 4.1